Reaction energies, computed (gas phase, 298.15 K, ±0.03 eV)

| reaction | heat of reaction (eV) |
| --- | --- |
| Brc1cc(Oc2ccccc2)n[nH]1 + Cl → Clc1cc(Oc2ccccc2)n[nH]1 + Br | 0.054 |
| Brc1cc(Oc2ccccc2)n[nH]1 + ClCl → Clc1c(Oc2ccccc2)n[nH]c1Br + Cl | -1.060 |
| Brc1cc(Oc2ccccc2)n[nH]1 + O[N+](=O)[O-] → O=[N+]([O-])c1ccccc1Oc1cc(Br)[nH]n1 + O | -1.150 |
| Brc1cc(Oc2ccccc2)n[nH]1 + O[N+](=O)[O-] → O=[N+]([O-])c1cccc(Oc2cc(Br)[nH]n2)c1 + O | -1.318 |
| Brc1cc(Oc2ccccc2)n[nH]1 + ClCl → Clc1ccc(Oc2cc(Br)[nH]n2)cc1 + Cl | -1.260 |